Electron affinities of radicals, calculated (gas phase, 298.15 K, ±0.6 kcal/mol):

radical: anion, electron affinity (kcal/mol)
- [CH2]C(=O)Nc1cc(OC)no1: [CH2-]C(=O)Nc1cc(OC)no1, 52.2
- C#Cc1c(C=O)cccc1NC([CH2])=O: C#Cc1c(C=O)cccc1NC([CH2-])=O, 52.4
- C#Cc1c(C=O)cccc1[N]C(C)=O: C#Cc1c(C=O)cccc1[N-]C(C)=O, 71.6
- COc1cc([N]C(C)=O)on1: COc1cc([N-]C(C)=O)on1, 71.8
- [C]#Cc1c(C=O)cccc1NC(C)=O: [C-]#Cc1c(C=O)cccc1NC(C)=O, 91.1